Conformers, calculated (isolated molecules, atoms numbered as in the SMILES, hydrogens last, ±0.1 kcal/mol)

COCOC(=O)/C=C/N:

conformer,shape,relative energy (kcal/mol)
1,C1-O2-C3-O4 -74°; O2-C3-O4-C5 101°; C3-O4-C5-O6 1°; O4-C5-C7-C8 180°; C7-C8-N9-H17 163°,0.00
2,C1-O2-C3-O4 67°; O2-C3-O4-C5 87°; C3-O4-C5-O6 5°; O4-C5-C7-C8 -180°; C7-C8-N9-H17 -15°,0.39
3,C1-O2-C3-O4 -74°; O2-C3-O4-C5 101°; C3-O4-C5-O6 2°; O4-C5-C7-C8 1°; C7-C8-N9-H17 -162°,0.55
4,C1-O2-C3-O4 71°; O2-C3-O4-C5 -179°; C3-O4-C5-O6 0°; O4-C5-C7-C8 -180°; C7-C8-N9-H17 162°,0.76
5,C1-O2-C3-O4 71°; O2-C3-O4-C5 -179°; C3-O4-C5-O6 1°; O4-C5-C7-C8 2°; C7-C8-N9-H17 -15°,1.46

CC(C)(O)C#N:

conformer,shape,relative energy (kcal/mol)
1,C1-C2-O4-H13 -180°,0.00
2,C1-C2-O4-H13 -63°,1.88

O=C(CC(F)(F)F)NCC(F)(F)F:

conformer,shape,relative energy (kcal/mol)
1,O1-C2-C3-C4 131°; C2-C3-C4-F5 -172°; O1-C2-N8-C9 0°; C2-N8-C9-C10 109°; N8-C9-C10-F11 178°,0.00
2,O1-C2-C3-C4 -131°; C2-C3-C4-F5 52°; O1-C2-N8-C9 5°; C2-N8-C9-C10 107°; N8-C9-C10-F11 58°,0.24
3,O1-C2-C3-C4 -12°; C2-C3-C4-F5 -58°; O1-C2-N8-C9 3°; C2-N8-C9-C10 107°; N8-C9-C10-F11 178°,2.20
4,O1-C2-C3-C4 92°; C2-C3-C4-F5 65°; O1-C2-N8-C9 173°; C2-N8-C9-C10 -91°; N8-C9-C10-F11 -59°,3.78

C[C@@H](COC(C)(C)C)c1nnnn1/C=N\O:

conformer,shape,relative energy (kcal/mol)
1,C1-C2-C3-O4 -173°; C2-C3-O4-C5 -159°; C3-O4-C5-C6 -170°; C1-C2-C9-N10 -28°; N12-N13-C14-N15 3°; hydrogen bond O16-H···N12 1.81 Å,0.00
2,C1-C2-C3-O4 -176°; C2-C3-O4-C5 -149°; C3-O4-C5-C6 -173°; C1-C2-C9-N10 -37°; N12-N13-C14-N15 47°,1.51